Vibrations (computed, gas phase, harmonic)

O/N=C\[C@@]12Cc3cnnnc3[C@@H]1CCCN2, C10H13N5O:

Vibrational wavenumbers, cm⁻¹: 63, 100, 104, 124, 167, 203, 235, 276, 311, 324, 343, 383, 398, 441, 444, 481, 503, 554, 573, 604, 636, 684, 733, 775, 797, 814, 829, 864, 873, 895, 911, 914, 926, 947, 959, 978, 985, 1039, 1073, 1075, 1105, 1110, 1145, 1172, 1201, 1213, 1236, 1245, 1254, 1284, 1306, 1323, 1338, 1347, 1349, 1369, 1383, 1388, 1392, 1444, 1480, 1487, 1495, 1508, 1539, 1575, 1630, 1701, 3017, 3027, 3034, 3060, 3086, 3091, 3098, 3111, 3120, 3168, 3189, 3543, 3838
Zero-point energy: 148.3 kcal/mol
Entropy at 298.15 K (vibrations below 60 cm^-1 counted as 60): 463.0 J/(mol K)
Rotational constants (GHz): 0.917, 0.432, 0.387

O/N=C\[C@@]12Cc3cnnnc3[C@H]1CCCN2, C10H13N5O:

Vibrational wavenumbers, cm⁻¹: 65, 89, 109, 162, 181, 199, 242, 256, 286, 338, 365, 376, 415, 420, 474, 483, 496, 527, 567, 604, 664, 688, 698, 784, 817, 830, 838, 858, 875, 896, 905, 910, 934, 938, 956, 989, 1010, 1038, 1080, 1092, 1113, 1136, 1151, 1181, 1189, 1205, 1232, 1242, 1268, 1273, 1302, 1313, 1331, 1337, 1348, 1372, 1380, 1397, 1410, 1457, 1485, 1488, 1496, 1506, 1517, 1571, 1635, 1695, 2965, 2990, 3042, 3044, 3050, 3094, 3096, 3106, 3134, 3169, 3193, 3545, 3839
Zero-point energy: 148.3 kcal/mol
Entropy at 298.15 K (vibrations below 60 cm^-1 counted as 60): 460.9 J/(mol K)
Rotational constants (GHz): 0.921, 0.456, 0.353

C=C[C@@]1(CCO)SC[C@H](C=O)[C@@H]1Cl, C9H13ClO2S:

Vibrational wavenumbers, cm⁻¹: 66, 71, 89, 97, 110, 130, 173, 191, 211, 224, 254, 262, 330, 348, 366, 422, 450, 481, 520, 549, 636, 645, 713, 765, 795, 845, 859, 897, 926, 932, 948, 972, 1004, 1020, 1052, 1062, 1108, 1124, 1130, 1156, 1188, 1235, 1247, 1270, 1280, 1301, 1320, 1342, 1359, 1370, 1391, 1419, 1435, 1457, 1480, 1499, 1516, 1678, 1781, 2929, 3024, 3033, 3041, 3090, 3094, 3116, 3144, 3148, 3151, 3159, 3241, 3821
Zero-point energy: 130.8 kcal/mol
Entropy at 298.15 K (vibrations below 60 cm^-1 counted as 60): 493.9 J/(mol K)
Rotational constants (GHz): 0.865, 0.516, 0.457

C#C/C=C(\C)c1ccc(F)cc1, C11H9F:

Vibrational wavenumbers, cm⁻¹: 50, 74, 95, 157, 175, 215, 279, 302, 386, 412, 423, 441, 474, 501, 550, 582, 610, 645, 654, 730, 757, 828, 843, 844, 877, 942, 960, 978, 1032, 1053, 1064, 1102, 1121, 1182, 1271, 1291, 1308, 1328, 1368, 1417, 1445, 1491, 1496, 1553, 1631, 1656, 1662, 2151, 3038, 3100, 3147, 3177, 3196, 3202, 3216, 3218, 3463
Zero-point energy: 101.7 kcal/mol
Entropy at 298.15 K (vibrations below 60 cm^-1 counted as 60): 432.3 J/(mol K)
Rotational constants (GHz): 3.104, 0.422, 0.378

C=CCNC(=O)[C@@H](C=C)C[N+](=O)[O-], C8H12N2O3:

Vibrational wavenumbers, cm⁻¹: 4, 33, 41, 46, 65, 79, 107, 138, 210, 238, 290, 296, 366, 386, 428, 463, 499, 529, 616, 637, 673, 704, 728, 794, 880, 898, 939, 947, 958, 961, 996, 1017, 1021, 1033, 1081, 1134, 1166, 1178, 1225, 1255, 1290, 1306, 1315, 1319, 1329, 1366, 1380, 1417, 1462, 1465, 1483, 1484, 1562, 1613, 1690, 1695, 1739, 3060, 3064, 3117, 3122, 3144, 3146, 3154, 3165, 3188, 3240, 3244, 3626
Zero-point energy: 126.1 kcal/mol
Entropy at 298.15 K (vibrations below 60 cm^-1 counted as 60): 505.8 J/(mol K)
Rotational constants (GHz): 1.742, 0.352, 0.324

C=CC[C@@H]1C=C1C(F)(F)F, C7H7F3:

Vibrational wavenumbers, cm⁻¹: 33, 45, 85, 98, 160, 214, 302, 390, 422, 454, 457, 512, 592, 615, 654, 754, 776, 877, 913, 938, 962, 1011, 1025, 1031, 1082, 1150, 1184, 1205, 1211, 1257, 1303, 1316, 1328, 1410, 1458, 1484, 1694, 1833, 3027, 3074, 3100, 3141, 3149, 3236, 3293
Zero-point energy: 77.6 kcal/mol
Entropy at 298.15 K (vibrations below 60 cm^-1 counted as 60): 418.6 J/(mol K)
Rotational constants (GHz): 2.344, 0.765, 0.660